Conformers, calculated (gas phase, atoms numbered as in the SMILES, hydrogens last, ±0.1 kcal/mol)

COc1cc2cccc(F)c2[nH]1:

conformer: shape; energy above the lowest (kcal/mol)
1: C1-O2-C3-C4 0°; 0.00
2: C1-O2-C3-C4 180°; 4.16

COc1cc2cccc(N(C)C)c2[nH]1:

conformer: shape | energy above the lowest (kcal/mol)
1: C1-O2-C3-C4 1°; C8-C9-N10-C11 109° | 0.00
2: C1-O2-C3-C4 0°; C8-C9-N10-C11 62° | 1.21
3: C1-O2-C3-C4 170°; C8-C9-N10-C11 -109° | 4.06
4: C1-O2-C3-C4 0°; C8-C9-N10-C11 82° | 4.15

COc1cc2cccc(SC)c2[nH]1:

1: C1-O2-C3-C4 0°; C8-C9-S10-C11 96° | 0.00
2: C1-O2-C3-C4 -178°; C8-C9-S10-C11 -92° | 3.94